# Conformers of C#C[C@H]1N[C@@](C)(OC(F)(F)F)N(C)[C@@H]1Cl (computed, isolated molecules, atoms numbered as in the SMILES, hydrogens last, ±0.1 kcal/mol)

conformer: shape | energy above the lowest (kcal/mol)
1: N4-C5-O7-C8 -78°; C5-O7-C8-F9 44° | 0.00
2: N4-C5-O7-C8 156°; C5-O7-C8-F9 54° | 1.01
3: N4-C5-O7-C8 75°; C5-O7-C8-F9 -169° | 1.44
4: N4-C5-O7-C8 32°; C5-O7-C8-F9 -78° | 2.54
5: N4-C5-O7-C8 -80°; C5-O7-C8-F9 43° | 2.86